Geometry and vibrations of C[C@@]12CCC[C@@]([C@H](O)n3ccnc3C=O)(S(N)(=O)=O)[C@@]1(S)CCS2, C14H21N3O4S3 (calculated, isolated molecules, Å, at the energy minimum)

Harmonic vibrations (cm^-1): 47, 68, 80, 101, 125, 130, 147, 157, 170, 179, 189, 194, 200, 206, 227, 258, 266, 272, 279, 288, 294, 304, 312, 325, 335, 343, 363, 376, 390, 409, 434, 437, 454, 483, 503, 529, 537, 539, 565, 582, 610, 644, 668, 680, 698, 702, 745, 768, 790, 820, 822, 842, 860, 882, 885, 900, 900, 933, 954, 959, 974, 1000, 1015, 1016, 1029, 1041, 1081, 1087, 1090, 1095, 1117, 1126, 1150, 1152, 1172, 1179, 1193, 1203, 1215, 1234, 1247, 1260, 1271, 1296, 1298, 1313, 1356, 1362, 1363, 1369, 1375, 1395, 1403, 1426, 1434, 1440, 1452, 1481, 1490, 1493, 1495, 1500, 1504, 1515, 1519, 1535, 1584, 1737, 2636, 3007, 3055, 3062, 3069, 3078, 3086, 3093, 3102, 3120, 3128, 3131, 3139, 3145, 3148, 3175, 3258, 3301, 3516, 3641, 3831
Zero-point energy: 939 kJ/mol
Entropy at 298.15 K (vibrations below 60 cm^-1 counted as 60): 643.3 J/(mol K)
Rotational constants (GHz): 0.373, 0.176, 0.158

45
C[C@@]12CCC[C@@]([C@H](O)n3ccnc3C=O)(S(N)(=O)=O)[C@@]1(S)CCS2 C14H21N3O4S3
H -2.9057 2.0910 -0.0812
N 0.1067 1.3386 2.2744
O -2.6524 -0.1499 -0.9133
C 0.2360 -1.4069 -0.5513
C 0.3806 -1.3461 -2.1122
H -2.3278 2.0070 1.5125
S 1.9145 -1.8784 0.1487
H -1.6999 -2.3593 -0.6183
C -0.8857 -0.9988 -2.9122
C -0.9406 2.5940 3.7370
N -2.1968 1.7405 0.5461
C -0.6913 -2.5967 -0.2854
C -0.8756 1.3186 3.2284
H -0.9436 -4.4328 -1.4305
H 2.0100 4.1534 1.7800
C 1.5667 0.8508 -1.6147
H -1.5937 2.9623 4.5086
H 0.3769 2.0519 -0.2829
C 0.6194 2.6118 2.2781
S 0.7325 -3.1002 -2.5569
H 1.3250 -0.0898 -3.5630
C 1.5051 -0.3880 -2.5300
H 2.4705 -0.8905 -2.5119
O 0.3311 -0.9614 2.2677
H -0.7301 -2.8311 0.7755
S -1.9843 0.1310 0.3176
O -2.3281 -0.5893 1.5014
H 2.3285 -2.4928 -0.9697
H 1.5823 0.3472 1.2562
C 0.2687 1.1394 -0.8622
H 0.5730 -4.3507 -0.5177
C -0.1449 -3.7758 -1.0976
H -1.4263 0.4213 3.4385
C 0.5329 0.1737 1.4808
H -1.7319 -1.6223 -2.6441
H 1.1651 -1.1992 2.6799
C 1.8218 3.0863 1.5976
H -0.6488 -1.1858 -3.9586
N -0.0088 3.3910 3.1441
C -0.1653 -0.0037 0.0840
H 2.3714 0.7321 -0.8936
H 1.8117 1.7339 -2.2047
O 2.5716 2.3989 0.9346
H -1.1850 0.0391 -2.8121
H -0.5355 1.3358 -1.5679